## Calculated reaction enthalpies from bond strengths (gas phase, 298.15 K, bond dissociation enthalpies in kcal/mol, machine-learned potential, ±0.5 kcal/mol)

C=CCC(F)C#CC + Cl (hydrogen chloride) -> CC#CC(F)Cl + C=CC (propene); broken C-C in C=CCC(F)C#CC 66.2, Cl-H in Cl (hydrogen chloride) 103.0; formed C-Cl in CC#CC(F)Cl 71.7, C-H in C=CC (propene) 87.4; ΔH 169.2 - 159.1 = 10.1 kcal/mol

NC(=O)C1CCN(C(N)=O)C1 + C (methane) -> CC(N)=O (acetamide) + NC(=O)N1CCCC1; broken C-C in NC(=O)C1CCN(C(N)=O)C1 87.3, C-H in C (methane) 104.7; formed C-C in CC(N)=O (acetamide) 87.7, C-H in NC(=O)N1CCCC1 98.8; ΔH 192.0 - 186.5 = 5.5 kcal/mol